Heats of reaction, computed (gas phase, 298.15 K, from a machine-learned potential, ±0.5 kcal/mol)

reaction: reaction enthalpy (kcal/mol)
- O=C(O)C1C=N1 + hydrogen ([H][H]) → O=C(O)C1CN1: -36.4
- O=C(O)C1C=N1 → C1=NC1 + carbon dioxide (O=C=O): -4.4
- O=C(O)C1C=N1 + methanol (CO) → COC(=O)C1C=N1 + water (O): -5.1
- O=C(O)C1C=N1 + methane (C) → CC1C=N1 + formic acid (O=CO): 8.9
- O=C(O)C1C=N1 + methylamine (CN) → CNC(=O)C1C=N1 + water (O): -7.8
- O=C(O)C1C=N1 + chlorine (ClCl) → O=C(O)C1(Cl)C=N1 + hydrogen chloride (Cl): -26.3